A distorted molecule, calculated positions (Å) and forces (meV/Å, ±9). Atoms in the order of the SMILES, hydrogens last

N#Cc1ccc([C@H](F)Cc2cccs2)cc1:

Energy above the relaxed shape: 9057 meV

26
positions, forces
N 1.342 4.526 2.557 -123 -3706 -3928
C 1.279 3.648 1.712 -121 5352 5276
C 1.100 2.524 0.941 806 -4019 -2361
C 1.405 2.613 -0.545 -1516 -1322 4831
C 1.310 1.585 -1.370 -2556 -3683 5120
C 0.851 0.285 -0.748 6114 2909 1523
C 1.064 -0.907 -1.475 -4296 -1584 -4733
F 1.562 -0.819 -2.767 1323 975 -314
C -0.344 -1.365 -1.835 -4176 3877 1726
C -1.297 -1.414 -0.507 17516 -13287 -12516
C -2.186 -0.978 0.047 -12376 13691 6014
C -2.512 -1.404 1.275 -5632 -4791 6047
C -2.216 -2.870 1.485 2037 7663 -6153
S -1.005 -3.243 0.202 -1404 1739 1000
C 1.217 0.071 0.586 -4874 2198 3987
C 0.929 1.234 1.564 2461 393 -4581
H 1.504 3.568 -0.798 872 3695 -1635
H 1.211 1.580 -2.341 266 573 -5069
H 1.504 -1.706 -1.067 2363 -2322 2178
H -0.530 -2.118 -2.577 347 -919 287
H -0.752 -0.405 -2.343 427 -1358 408
H -2.349 0.161 -0.249 -487 -2094 611
H -3.466 -0.864 1.881 2985 -1582 -1431
H -2.365 -3.363 2.310 -818 -2890 4177
H 0.918 -0.882 1.122 1111 606 -1118
H 0.961 1.117 2.618 -247 -114 651

Bond to hydrogen, length, relaxed length, force on H away from its neighbour:
C4–H17 0.993 1.080 4058
C5–H18 0.976 1.080 5013
C7–H19 0.999 1.091 3787
C9–H20 1.073 1.091 386
C9–H21 1.160 1.090 -1452
C11–H22 1.188 1.080 -2093
C12–H23 1.253 1.079 -3648
C13–H24 0.973 1.076 5134
C15–H25 1.134 1.082 -1331
C16–H26 1.061 1.080 652